Calculated conformers (isolated molecules, atoms numbered as in the SMILES, hydrogens last, from a machine-learned potential, ±0.4 kJ/mol):

COCN(c1ccc(Cl)c(O)c1)c1nn[nH]n1:

| conformer | shape | relative energy (kJ/mol) |
| --- | --- | --- |
| 1 | C1-O2-C3-N4 -69°; O2-C3-N4-C5 -80°; C3-N4-C5-C6 30°; C8-C10-O11-H25 0°; C3-N4-C13-N14 7° | 0.0 |
| 2 | C1-O2-C3-N4 -69°; O2-C3-N4-C5 -79°; C3-N4-C5-C6 -148°; C8-C10-O11-H25 0°; C3-N4-C13-N14 8° | 0.5 |
| 3 | C1-O2-C3-N4 -68°; O2-C3-N4-C5 -81°; C3-N4-C5-C6 -145°; C8-C10-O11-H25 0°; C3-N4-C13-N14 -169° | 3.0 |
| 4 | C1-O2-C3-N4 -171°; O2-C3-N4-C5 -84°; C3-N4-C5-C6 -152°; C8-C10-O11-H25 -1°; C3-N4-C13-N14 14° | 4.5 |
| 5 | C1-O2-C3-N4 173°; O2-C3-N4-C5 86°; C3-N4-C5-C6 149°; C8-C10-O11-H25 1°; C3-N4-C13-N14 169° | 6.7 |

CC(=O)CNS(=O)(=O)c1cccc(C)c1:

| conformer | shape | relative energy (kJ/mol) |
| --- | --- | --- |
| 1 | C1-C2-C4-N5 -168°; C2-C4-N5-S6 100°; C4-N5-S6-O7 56°; N5-S6-C9-C10 99° | 0.0 |
| 2 | C1-C2-C4-N5 173°; C2-C4-N5-S6 139°; C4-N5-S6-O7 -176°; N5-S6-C9-C10 102° | 2.3 |
| 3 | C1-C2-C4-N5 176°; C2-C4-N5-S6 148°; C4-N5-S6-O7 -25°; N5-S6-C9-C10 -108° | 6.2 |
| 4 | C1-C2-C4-N5 176°; C2-C4-N5-S6 148°; C4-N5-S6-O7 -157°; N5-S6-C9-C10 74° | 6.6 |
| 5 | C1-C2-C4-N5 -161°; C2-C4-N5-S6 88°; C4-N5-S6-O7 -25°; N5-S6-C9-C10 -111° | 9.1 |

C[C@H](c1cnncn1)[C@@H](C#N)NO:

| conformer | shape | relative energy (kJ/mol) |
| --- | --- | --- |
| 1 | C1-C2-C3-C4 -35°; C1-C2-C9-C10 54°; C2-C9-N12-O13 64°; C9-N12-O13-H22 -101°; hydrogen bond O13-H···N8 2.19 Å | 0.0 |
| 2 | C1-C2-C3-C4 -49°; C1-C2-C9-C10 55°; C2-C9-N12-O13 162°; C9-N12-O13-H22 121° | 7.3 |
| 3 | C1-C2-C3-C4 -46°; C1-C2-C9-C10 64°; C2-C9-N12-O13 -77°; C9-N12-O13-H22 114° | 8.2 |
| 4 | C1-C2-C3-C4 116°; C1-C2-C9-C10 -179°; C2-C9-N12-O13 172°; C9-N12-O13-H22 116° | 8.4 |
| 5 | C1-C2-C3-C4 98°; C1-C2-C9-C10 -71°; C2-C9-N12-O13 -67°; C9-N12-O13-H22 -117°; hydrogen bond N12-H···N8 2.20 Å | 9.4 |

C/C(=C\[SiH3])OC(F)(F)F:

| conformer | shape | relative energy (kJ/mol) |
| --- | --- | --- |
| 1 | C1-C2-O5-C6 -179°; C2-O5-C6-F7 179° | 0.0 |
| 2 | C1-C2-O5-C6 -47°; C2-O5-C6-F7 75° | 5.7 |

O=C(C[C@H]1CCNC1)c1cc2nnccc2c2c1CS2:

| conformer | shape | relative energy (kJ/mol) |
| --- | --- | --- |
| 1 | O1-C2-C3-C4 -4°; C2-C3-C4-C5 175°; O1-C2-C9-C10 -178° | 0.0 |
| 2 | O1-C2-C3-C4 4°; C2-C3-C4-C5 70°; O1-C2-C9-C10 -180° | 0.3 |
| 3 | O1-C2-C3-C4 -3°; C2-C3-C4-C5 -63°; O1-C2-C9-C10 -179° | 0.8 |
| 4 | O1-C2-C3-C4 -101°; C2-C3-C4-C5 58°; O1-C2-C9-C10 -176° | 1.4 |
| 5 | O1-C2-C3-C4 8°; C2-C3-C4-C5 66°; O1-C2-C9-C10 179° | 1.5 |

CSc1nnc(CN[C@]2(C)CC[C@@](F)(C(N)=O)N2)s1:

| conformer | shape | relative energy (kJ/mol) |
| --- | --- | --- |
| 1 | C1-S2-C3-N4 1°; N5-C6-C7-N8 101°; C6-C7-N8-C9 -57°; C7-N8-C9-C10 -54°; C12-C13-C15-N16 -103° | 0.0 |
| 2 | C1-S2-C3-N4 1°; N5-C6-C7-N8 -137°; C6-C7-N8-C9 -159°; C7-N8-C9-C10 -59°; C12-C13-C15-N16 -96°; hydrogen bond N18-H···O17 2.25 Å | 3.2 |
| 3 | C1-S2-C3-N4 -1°; N5-C6-C7-N8 -20°; C6-C7-N8-C9 -89°; C7-N8-C9-C10 175°; C12-C13-C15-N16 -99° | 3.3 |
| 4 | C1-S2-C3-N4 0°; N5-C6-C7-N8 26°; C6-C7-N8-C9 86°; C7-N8-C9-C10 -61°; C12-C13-C15-N16 -94°; hydrogen bond N18-H···O17 2.25 Å | 6.6 |
| 5 | C1-S2-C3-N4 1°; N5-C6-C7-N8 -144°; C6-C7-N8-C9 -177°; C7-N8-C9-C10 73°; C12-C13-C15-N16 -101° | 6.9 |